**Calculated proton affinities (gas phase, 298.15 K, ±0.5 kcal/mol)**

**COCCCCC(N)=O**

ion formed	atom	proton affinity (kcal/mol)
COCCCCC(N)=[OH+]	O	228.4

**COCCCCCO**

ion formed	atom	proton affinity (kcal/mol)
C[OH+]CCCCCO	O	216.2

**COOCCCCN**

ion formed	atom	proton affinity (kcal/mol)
COOCCCC[NH3+]	N	233.9

**COOCCCCO**

ion formed	atom	proton affinity (kcal/mol)
COOCCCC[OH2+]	O	211.5

**CSCCCCC#N**

ion formed	atom	proton affinity (kcal/mol)
C[SH+]CCCCC#N	S	206.1
CSCCCCC#[NH+]	N	193.0

**CSCCCCC(C)C**

ion formed	atom	proton affinity (kcal/mol)
C[SH+]CCCCC(C)C	S	204.2